Computed bond dissociation enthalpy by substituent (gas phase, 298.15 K, ±0.03 eV)

substituent	molecule	product	bond dissociation enthalpy (eV)
fluoro	FCOc1cccc(Cc2ccccc2)c1	[O]CF + [c]1cccc(Cc2ccccc2)c1	4.283
carboxy	O=C(O)COc1cccc(Cc2ccccc2)c1	[O]CC(=O)O + [c]1cccc(Cc2ccccc2)c1	4.462
hydroxy	OCOc1cccc(Cc2ccccc2)c1	[O]CO + [c]1cccc(Cc2ccccc2)c1	4.338
methoxy	COCOc1cccc(Cc2ccccc2)c1	COC[O] + [c]1cccc(Cc2ccccc2)c1	4.367
nitro	O=[N+]([O-])COc1cccc(Cc2ccccc2)c1	[O]C[N+](=O)[O-] + [c]1cccc(Cc2ccccc2)c1	4.426
methyl	CCOc1cccc(Cc2ccccc2)c1	CC[O] + [c]1cccc(Cc2ccccc2)c1	4.435
mercapto	SCOc1cccc(Cc2ccccc2)c1	[O]CS + [c]1cccc(Cc2ccccc2)c1	4.406
ethyl	CCCOc1cccc(Cc2ccccc2)c1	CCC[O] + [c]1cccc(Cc2ccccc2)c1	4.435
amino	NCOc1cccc(Cc2ccccc2)c1	NC[O] + [c]1cccc(Cc2ccccc2)c1	4.415
cyclopropyl	c1ccc(Cc2cccc(OCC3CC3)c2)cc1	[c]1cccc(Cc2ccccc2)c1 + [O]CC1CC1	4.413
carbamoyl	NC(=O)COc1cccc(Cc2ccccc2)c1	NC(=O)C[O] + [c]1cccc(Cc2ccccc2)c1	4.418
H	COc1cccc(Cc2ccccc2)c1	C[O] + [c]1cccc(Cc2ccccc2)c1	4.423
isopropyl	CC(C)COc1cccc(Cc2ccccc2)c1	CC(C)C[O] + [c]1cccc(Cc2ccccc2)c1	4.428
acetyl	CC(=O)COc1cccc(Cc2ccccc2)c1	CC(=O)C[O] + [c]1cccc(Cc2ccccc2)c1	4.423
dimethylamino	CN(C)COc1cccc(Cc2ccccc2)c1	CN(C)C[O] + [c]1cccc(Cc2ccccc2)c1	4.406
hydroxymethyl	OCCOc1cccc(Cc2ccccc2)c1	[O]CCO + [c]1cccc(Cc2ccccc2)c1	4.425
ethynyl	C#CCOc1cccc(Cc2ccccc2)c1	C#CC[O] + [c]1cccc(Cc2ccccc2)c1	4.459
bromo	BrCOc1cccc(Cc2ccccc2)c1	[O]CBr + [c]1cccc(Cc2ccccc2)c1	4.361
vinyl	C=CCOc1cccc(Cc2ccccc2)c1	C=CC[O] + [c]1cccc(Cc2ccccc2)c1	4.454
aminomethyl	NCCOc1cccc(Cc2ccccc2)c1	NCC[O] + [c]1cccc(Cc2ccccc2)c1	4.439